**Geometry of O/N=C/[C@@H]1CC[C@@H]2C[C@H]2C1, C8H13NO (calculated, gas phase, Å, at the energy minimum)**

23
C8H13NO
O -1.26 3.69 2.01
N -0.88 2.34 2.01
C -0.64 1.94 0.83
C -0.22 0.53 0.59
C 1.23 0.52 -0.00
C 1.80 -0.91 -0.31
C 0.58 -1.79 -0.38
C -0.19 -2.57 -1.41
C -0.46 -1.11 -1.20
C -1.28 -0.21 -0.31
H -1.42 3.86 2.94
H -0.73 2.63 -0.01
H -0.19 0.04 1.56
H 1.23 1.11 -0.92
H 1.87 1.04 0.70
H 2.35 -0.89 -1.25
H 2.49 -1.23 0.47
H 0.20 -2.02 0.61
H -0.86 -3.33 -1.00
H 0.24 -2.83 -2.37
H -0.00 -0.54 -2.01
H -1.87 0.51 -0.88
H -1.97 -0.76 0.33

Rotational constants (GHz): 3.548, 0.665, 0.598